# Calculated acidities (gas phase, 298.15 K, from a machine-learned potential, ±0.5 kcal/mol)

## CC(=O)C1C=COC=C1

ion formed: atom, deprotonation enthalpy (kcal/mol)
- CC(=O)[C-]1C=COC=C1: C, 349.8
- [CH2-]C(=O)C1C=COC=C1: C, 362.7

## CC(=O)CC1C=COC=C1

- CC(=O)[CH-]C1C=COC=C1: C, 360.7
- [CH2-]C(=O)CC1C=COC=C1: C, 362.9

## CC(=O)OC1C=COC=C1

- [CH2-]C(=O)OC1C=COC=C1: C, 369.4

## COC(=O)C1C=COC=C1

- COC(=O)[C-]1C=COC=C1: C, 352.8